# Proton affinities (computed, gas phase, 298.15 K, ±0.5 kcal/mol)

## CC(=O)NCC=Cc1cccc(CO)c1

ion formed                   atom  proton affinity (kcal/mol)
CC(=[OH+])NCC=Cc1cccc(CO)c1  O     223.5

## COC(=O)c1cccc(S(=O)(=O)NCSC)c1

ion formed                          atom  proton affinity (kcal/mol)
COC(=[OH+])c1cccc(S(=O)(=O)NCSC)c1  O     205.0
COC(=O)c1cccc(S(=O)(=O)NC[SH+]C)c1  S     201.6
COC(=O)c1cccc(S(=O)(=[OH+])NCSC)c1  O     199.7
C[OH+]C(=O)c1cccc(S(=O)(=O)NCSC)c1  O     179.7

## OCc1nc(O)cc(-c2ccccc2)n1

ion formed                     atom  proton affinity (kcal/mol)
OCc1nc(O)cc(-c2ccccc2)[nH+]1   N     229.2
OCc1nc(-c2ccccc2)cc(O)[nH+]1   N     222.2
OCc1nc([OH2+])cc(-c2ccccc2)n1  O     170.5

## COC(=O)CNS(=O)(=O)CCl

ion formed                 atom  proton affinity (kcal/mol)
COC(=[OH+])CNS(=O)(=O)CCl  O     202.8
COC(=O)CNS(=O)(=[OH+])CCl  O     196.5

## NC(=O)c1ccccc1

ion formed          atom  proton affinity (kcal/mol)
NC(=[OH+])c1ccccc1  O     212.9

## CC(=O)OCC(O)CC(C)(C)C

ion formed                 atom  proton affinity (kcal/mol)
CC(=[OH+])OCC(O)CC(C)(C)C  O     213.0
CC(=O)[OH+]CC(O)CC(C)(C)C  O     189.5

## COc1ccnc(C(N)=O)n1

ion formed              atom  proton affinity (kcal/mol)
COc1cc[nH+]c(C(N)=O)n1  N     225.6
COc1ccnc(C(N)=O)[nH+]1  N     220.3
COc1ccnc(C(N)=[OH+])n1  O     220.3
C[OH+]c1ccnc(C(N)=O)n1  O     175.3

## CCc1cnc(O)nc1

ion formed          atom  proton affinity (kcal/mol)
CCc1cnc(O)[nH+]c1   N     218.8
CCc1cnc([OH2+])nc1  O     178.8

## CC(=O)NC(C=O)Cc1ccc(Cl)cc1

ion formed                      atom  proton affinity (kcal/mol)
CC(=[OH+])NC(C=O)Cc1ccc(Cl)cc1  O     215.2

## CSCCOc1ccccc1

ion formed         atom  proton affinity (kcal/mol)
C[SH+]CCOc1ccccc1  S     204.9
CSCC[OH+]c1ccccc1  O     200.7

## CN=C(CC=O)OC

ion formed        atom  proton affinity (kcal/mol)
C[NH+]=C(CC=O)OC  N     230.3
CN=C(CC=O)[OH+]C  O     198.6

## COc1nnno1

ion formed     atom  proton affinity (kcal/mol)
COc1[nH+]nno1  N     195.8
COc1n[nH+]no1  N     185.8
COc1nn[nH+]o1  N     177.8